# Geometry (calculated, isolated molecules, Å, at the energy minimum)

18
C6H10OS
S 2.1105 1.8422 2.0104
H -1.8224 -2.7487 -0.5912
C -2.1767 -0.9869 0.1435
O -2.5935 -2.2907 -0.2508
C 2.1980 0.0502 -0.1314
H -1.5549 -1.0361 1.0390
H 0.1463 0.6800 -1.8488
H 0.9450 2.3987 2.3614
H 2.8028 -0.5296 0.5491
H -2.0555 -0.1691 -1.8814
C 1.6372 1.3447 0.3712
H 2.4931 0.0072 -1.1694
H 1.5455 2.1452 -0.3488
H -3.0945 -0.4637 0.4085
C 0.7240 0.1548 0.1728
C -0.2279 0.1991 -0.9499
H 0.4025 -0.3229 1.0855
C -1.4794 -0.2743 -0.9697
SMILES: OC/C=C\[C@H]1C[C@@H]1S

24
C10H12OS
H -1.4210 2.7031 -3.0701
H 0.7218 1.7736 -1.0558
H 0.1069 -0.9336 4.7947
C 0.6269 -1.1427 1.4933
H -0.7275 -2.5760 -0.4445
C 0.4483 -0.7630 0.0755
C -0.2101 1.7303 -1.6088
H -1.7106 -0.4568 0.3144
C -0.4222 2.7958 -2.6343
C -1.0846 0.7478 -1.3816
S 1.7185 -2.4002 1.9377
H 1.2852 -0.2453 -0.3744
H 0.0316 -1.7302 -1.8798
C 0.4618 -1.2158 3.8157
C -0.3163 -1.6680 -0.8594
C -0.9117 -0.3559 -0.4096
C 1.3795 -2.2034 3.6047
H -2.0120 0.7383 -1.9481
H -0.3410 3.7841 -2.1853
C 0.0318 -0.6081 2.6030
H -0.6832 0.1990 2.5480
H 0.5783 1.8855 -4.0257
H 1.8688 -2.8246 4.3354
O 0.5805 2.7661 -3.6449
SMILES: OC/C=C/[C@H]1C[C@@H]1c1cccs1

24
C10H12OS
H -1.9112 1.7794 -0.6981
S -0.3226 1.6295 1.4327
H -0.7244 0.2703 -2.9081
C -0.1071 -1.0008 -1.3674
H -3.1332 -0.2425 -2.2036
C 1.9837 0.6243 1.0299
H 0.8799 -1.0963 -1.8058
C 0.8282 -2.2767 0.6611
C -0.3467 -1.7365 -0.0993
C 2.1633 2.0375 1.0453
H 0.8433 3.7736 1.3282
H 2.7874 -0.0824 0.8893
H 0.7301 -3.2230 1.1697
H 3.1160 2.5271 0.9164
C -2.3796 0.0749 -1.4837
C -1.0046 -0.2289 -1.9880
C 0.0848 -1.1026 1.2244
C 0.6861 0.2436 1.2246
H -0.5702 -1.3124 2.0594
H 1.8020 -2.0872 0.2324
O -2.5703 1.4760 -1.3299
C 0.9971 2.7109 1.2544
H -2.5718 -0.4474 -0.5432
H -1.2604 -2.3106 -0.0408
SMILES: OC/C=C\[C@H]1C[C@H]1c1cccs1

24
C10H12OS
C -1.4236 2.3087 -1.1981
H 0.7622 1.8265 2.1465
C 0.5517 1.2190 0.0280
O 0.8951 -4.0236 0.4222
H 2.3308 -0.1213 1.6619
C -0.3509 1.4643 -1.1140
H 2.4762 -2.4528 2.0109
C 1.4573 -0.7265 1.4379
H -0.9631 1.7394 1.5610
S -0.1314 0.6134 -2.5976
H -1.7412 1.1721 -4.3444
H -0.5945 -0.5350 0.6923
H 1.5974 1.4377 -0.1472
C 0.0621 1.4302 1.4263
C 0.4708 -3.0543 1.3763
H -1.7330 2.9437 -0.3818
C -1.4693 1.3957 -3.3270
C 0.2974 0.0242 0.9322
H 0.2525 -3.6223 2.2794
H -0.4561 -2.5775 1.0536
H -2.9279 2.8652 -2.7276
C 1.5413 -2.0461 1.6440
C -2.0671 2.2695 -2.4668
H 1.1633 -3.5500 -0.3678
SMILES: OC/C=C\[C@H]1C[C@@H]1c1cccs1

23
C8H11F3O
C 2.5450 -2.2171 -0.1933
F 2.7322 -3.5171 -0.4685
H 0.0073 3.0315 2.3011
C 1.1675 -1.9545 0.2988
H -1.4888 2.5071 -0.8078
H 0.7449 3.0694 0.0784
O -0.5980 2.7263 1.6246
H -2.2662 0.8228 0.8597
C 0.1619 2.2558 0.5178
C -1.6202 0.5566 0.0356
H 0.8983 -2.4903 1.1986
H -3.0904 -0.9485 -0.6968
H -0.2559 1.4077 -1.3936
C 0.3293 -1.1193 -0.3138
H -1.7979 -0.4936 -1.8979
C -2.1113 -0.5273 -0.8636
F 3.4643 -1.8912 0.7304
C -1.0311 -0.8379 0.1538
H 0.6647 -0.6206 -1.2148
H -1.3396 -1.4009 1.0236
F 2.8441 -1.5329 -1.3023
C -0.8114 1.7069 -0.5033
H 0.8515 1.4671 0.8332
SMILES: OCC[C@H]1C[C@H]1/C=C/C(F)(F)F

23
C8H11F3O
C 0.4361 -2.1061 0.1308
H 0.6149 1.5031 2.1666
F -2.4874 0.7932 3.0817
H 1.8242 -0.9675 -1.9027
C -0.5372 -0.0913 1.3829
H 1.0235 0.5827 -3.6911
C 0.4418 -0.6236 0.4326
H -1.4985 -0.5914 1.4284
H -0.5551 0.6487 -2.8895
H 1.3985 -0.1218 0.4087
H -1.1265 -1.0954 -1.0382
C -0.0528 -1.1382 -0.8984
C -1.3446 1.4871 3.1095
F -0.9050 1.4708 4.3784
H 0.8074 2.3409 -2.1476
O 1.0208 1.4685 -1.8143
C 0.5170 0.5004 -2.7258
H -0.2883 -2.7156 0.6504
C -0.3208 0.9615 2.1695
H 0.5305 -1.6233 -2.8951
H 1.3943 -2.5756 -0.0365
F -1.6539 2.7654 2.8354
C 0.7610 -0.8725 -2.1356
SMILES: OCC[C@H]1C[C@@H]1/C=C/C(F)(F)F